Computed positions (Å) and forces (eV/Å, ±0.009), distorted molecules. Atoms in the order of the SMILES, hydrogens last

CS(=O)(=O)[C@H]1CC[C@H](Br)C1

Energy above the relaxed shape: 0.533 eV

atom  x (Å)   y (Å)   z (Å)   Fx (eV/Å)  Fy (eV/Å)  Fz (eV/Å)
C1    1.360   -2.422  -0.561  -0.001     0.004      -0.001
S2    0.178   -1.708  0.542   0.004      -0.027     -0.006
O3    0.875   -1.262  1.716   0.002      0.000      0.013
O4    -0.915  -2.627  0.671   0.006      0.017      -0.002
C5    -0.409  -0.273  -0.331  -0.025     0.036      -0.034
C6    -1.475  0.441   0.539   0.017      -0.009     -0.039
C7    -0.844  1.787   0.903   0.055      0.163      0.076
C8    0.070   2.097   -0.267  2.333      2.713      0.498
Br9   -0.985  2.703   -1.808  0.059      -0.005     0.071
C10   0.711   0.755   -0.582  0.159      0.086      0.019
H11   2.175   -1.724  -0.726  -0.007     -0.002     0.002
H12   0.863   -2.685  -1.491  0.005      -0.004     0.005
H13   1.725   -3.317  -0.061  0.001      0.009      -0.006
H14   -0.842  -0.647  -1.258  0.003      0.003      0.012
H15   -2.375  0.583   -0.053  -0.004     0.006      -0.002
H16   -1.745  -0.141  1.418   0.007      0.015      0.004
H17   -1.575  2.567   1.096   0.006      -0.002     -0.006
H18   -0.214  1.673   1.788   0.003      -0.008     0.005
H19   0.924   3.056   -0.057  -2.602     -2.997     -0.598
H20   1.126   0.701   -1.585  -0.003     0.004      0.009
H21   1.514   0.602   0.144   -0.017     -0.003     -0.023

F[SiH2]OCOC(F)(F)F

Energy above the relaxed shape: 4.023 eV

atom  x (Å)   y (Å)   z (Å)   Fx (eV/Å)  Fy (eV/Å)  Fz (eV/Å)
F1    -1.116  -1.974  1.797   -9.743     -1.005     4.907
Si2   0.083   -1.786  1.102   11.463     1.671      -5.542
O3    0.023   -1.286  -0.560  0.016      1.118      2.095
C4    -0.671  -0.143  -0.836  -5.457     0.247      2.202
O5    -0.597  1.138   0.062   0.447      -4.678     2.545
C6    0.449   1.789   -0.293  6.022      -1.804     7.555
F7    1.674   1.020   -0.501  -2.524     1.015      0.453
F8    0.856   2.821   0.506   -0.089     -1.293     1.555
F9    0.134   2.334   -1.256  -1.427     6.316      -13.101
H10   0.679   -3.124  0.867   0.019      0.340      0.150
H11   1.008   -0.823  1.998   -1.175     -1.036     -1.331
H12   -1.782  -0.197  -0.384  1.880      -0.844     -2.008
H13   -0.686  0.153   -1.892  0.568      -0.046     0.519

COC/C=C(\C(F)F)C1CC1

Energy above the relaxed shape: 1.935 eV

atom  x (Å)   y (Å)   z (Å)   Fx (eV/Å)  Fy (eV/Å)  Fz (eV/Å)
C1    1.162   1.215   2.249   -0.668     0.794      1.538
O2    1.422   1.885   1.032   -0.761     -1.079     1.846
C3    1.896   0.839   0.305   2.573      5.239      -6.896
C4    1.078   -0.018  -0.494  -1.255     -1.755     0.801
C5    -0.223  0.118   -0.774  -0.348     0.079      -0.135
C6    -0.934  1.427   -0.580  0.024      -0.166     0.093
F7    -1.779  1.643   -1.628  0.013      -0.004     0.021
F8    -1.715  1.374   0.539   -0.087     0.065      0.071
C9    -1.072  -0.994  -1.270  0.101      0.122      -0.311
C10   -1.910  -1.778  -0.290  0.080      0.028      0.045
C11   -0.738  -2.426  -0.973  -0.058     -0.003     -0.020
H12   2.083   0.793   2.660   -0.025     0.064      -0.004
H13   0.764   1.953   2.939   -0.061     -0.084     0.191
H14   0.429   0.416   2.118   -0.016     0.042      -0.022
H15   2.879   0.537   0.493   1.142      -1.058     1.285
H16   2.359   1.690   -0.732  -0.640     -2.191     1.778
H17   1.531   -0.983  -0.687  0.000      -0.040     -0.213
H18   -0.279  2.285   -0.487  0.022      0.012      -0.033
H19   -1.548  -0.802  -2.222  -0.045     -0.056     -0.018
H20   -2.905  -2.059  -0.593  -0.013     0.014      -0.013
H21   -1.800  -1.527  0.755   0.001      -0.013     -0.018
H22   0.131   -2.633  -0.370  0.019      -0.010     0.007
H23   -0.937  -3.152  -1.746  0.004      -0.002     0.008

COC/C(O)=C\OC(F)(F)F

Energy above the relaxed shape: 0.266 eV

atom  x (Å)   y (Å)   z (Å)   Fx (eV/Å)  Fy (eV/Å)  Fz (eV/Å)
C1    -1.164  2.376   -1.480  2.142      0.592      -1.126
O2    -0.086  1.793   -0.744  -0.510     -0.020     -0.409
C3    -0.135  0.377   -0.786  0.233      0.394      -0.322
C4    1.129   -0.087  -0.168  -0.346     -2.042     1.324
O5    2.236   0.637   -0.386  0.686      -1.486     0.353
C6    1.208   -1.228  0.554   0.516      0.561      -0.068
O7    0.098   -2.076  0.726   0.988      1.051      -2.752
C8    -0.324  -2.246  1.928   -1.277     -0.629     2.089
F9    -1.368  -3.077  1.854   0.392      -0.245     0.322
F10   0.622   -2.759  2.735   -0.388     0.003      -0.011
F11   -0.788  -1.142  2.524   0.328      0.237      -0.002
H12   -0.987  3.459   -1.455  -0.174     -0.376     -0.060
H13   -2.097  2.150   -1.076  -1.536     -0.453     0.911
H14   -1.140  2.020   -2.529  0.025      0.216      0.411
H15   -0.995  0.011   -0.243  -0.234     -0.238     0.073
H16   -0.153  0.000   -1.821  -0.233     0.273      0.046
H17   1.914   1.472   -0.636  -0.428     2.029      -0.616
H18   2.127   -1.596  0.999   -0.180     0.134      -0.164